## Vibrations of C#CCC(C)(C)C1CC1, C9H14 (calculated, gas phase, harmonic)

Vibrational wavenumbers, cm⁻¹: 44, 79, 130, 209, 246, 271, 285, 308, 345, 356, 380, 416, 472, 557, 639, 649, 725, 791, 835, 844, 900, 928, 954, 961, 984, 998, 1035, 1050, 1077, 1098, 1149, 1170, 1202, 1212, 1240, 1269, 1312, 1350, 1400, 1409, 1429, 1470, 1474, 1491, 1501, 1516, 1520, 1522, 2171, 3028, 3034, 3041, 3077, 3103, 3115, 3116, 3121, 3130, 3150, 3154, 3232, 3245, 3464
Zero-point energy: 127.8 kcal/mol
Entropy at 298.15 K (vibrations below 60 cm^-1 counted as 60): 408.0 J/(mol K)
Rotational constants (GHz): 3.376, 0.977, 0.928